Electron affinities of radicals (calculated, gas phase, 298.15 K, ±1.9 kJ/mol):

radical: anion | electron affinity (kJ/mol)
Cc1ccccc1C[NH]: Cc1ccccc1C[NH-] | 103
[NH]Cc1cscc1N: [NH-]Cc1cscc1N | 140
[NH]c1cscc1CN: [NH-]c1cscc1CN | 158
CCc1ccccc1[NH]: CCc1ccccc1[NH-] | 159
[CH2]C(=O)NC(C)CS: [CH2-]C(=O)NC(C)CS | 176
O=C[C]1COOC1: O=C[C-]1COOC1 | 204
[O]Cc1ccc(S)nc1: [O-]Cc1ccc(S)nc1 | 238
CC(=O)NC(C)C[S]: CC(=O)NC(C)C[S-] | 249
OCc1ccc([S])nc1: OCc1ccc([S-])nc1 | 266
CC(=O)[N]C(C)CS: CC(=O)[N-]C(C)CS | 289